Geometry (computed, gas phase, Å, at the energy minimum):

53
C17H29N3O3S
H -3.594 1.240 1.797
C 1.755 -0.525 -1.426
H -2.546 0.460 2.998
H 2.977 3.754 -0.964
C -2.733 -3.230 2.601
H -0.717 2.677 -2.995
O -1.553 -3.524 4.678
C 0.979 0.287 -2.465
H -2.174 -5.756 2.539
H 3.770 -0.643 -0.674
H -1.115 -3.489 1.205
H 0.823 4.478 -1.464
H 2.967 2.012 -3.229
C -1.713 -2.667 1.601
C 1.189 -0.425 -0.010
N 2.739 3.644 -1.940
C 0.326 2.580 -3.303
H 0.181 4.667 -3.889
C -0.820 -0.298 1.374
C 1.579 4.480 -2.261
H -0.748 -0.388 -0.714
H 1.689 -1.586 -1.689
C 2.567 2.214 -2.225
H 0.326 2.016 -4.238
O -2.115 0.140 0.993
H -0.302 0.489 1.932
C -3.042 0.333 2.035
H -4.403 -2.621 3.817
H 1.916 5.510 -2.384
H 1.397 0.056 -3.450
H -3.404 -3.896 2.052
H -1.291 -5.909 4.018
H -0.074 -0.004 -2.520
C 1.098 1.790 -2.235
H 1.711 3.916 -4.307
C -0.809 -1.580 2.193
H 0.230 -1.899 2.247
C 0.939 3.968 -3.537
C 3.223 -0.101 -1.442
C 3.372 1.400 -1.224
H 0.686 2.026 -1.246
O 1.899 -0.365 0.982
N -0.163 -0.466 0.097
H 3.645 -0.377 -2.412
N -1.862 -5.359 3.402
H 4.422 1.690 -1.287
C -2.003 -4.033 3.668
C -3.571 -2.154 3.291
H 3.028 1.643 -0.214
H -2.981 -1.638 4.046
H -1.094 -1.351 3.220
H -2.278 -2.255 0.764
S -4.326 -0.932 2.195
SMILES: NC(=O)[C@@H]1CC[C@@H](NC(=O)[C@@H]2CC[C@@H]3NCCC[C@H]3C2)OCSC1

53
C17H29N3O3S
H -1.623 1.415 -1.686
O -0.766 -0.798 0.870
C -1.641 5.942 2.012
H 0.485 6.056 2.183
O 3.954 -4.586 -1.464
H 0.533 -2.593 -0.209
H 2.529 -2.404 -1.614
H 2.275 -4.168 -3.327
H 1.647 -6.058 -2.124
H 0.587 1.747 -0.620
H -2.602 -3.278 -1.280
N 0.516 -0.720 -0.988
H -0.354 6.010 3.734
N 3.083 -5.516 0.386
H -1.751 7.022 1.920
H -0.927 3.637 3.399
H 0.809 3.828 3.218
H 0.814 1.670 1.848
C -1.564 3.907 0.713
C 0.453 -5.276 -0.554
H -2.387 1.382 -0.104
H -2.486 5.569 2.612
N -1.628 5.361 0.673
C 1.575 -2.574 -2.115
C -0.152 4.084 2.768
C 0.451 -2.138 -1.195
H 0.555 3.896 0.756
C -1.559 1.815 -0.672
H 0.529 -4.155 -3.119
H -2.458 5.646 0.167
H 3.995 -5.536 0.804
C -0.253 3.481 1.371
O -0.812 -2.483 -1.754
C 2.986 -5.040 -0.884
C -0.135 1.963 1.392
H -2.625 3.632 -1.139
C -1.675 3.334 -0.689
C 1.477 -4.014 -2.603
H 0.488 -6.274 -0.113
H 2.316 -5.943 0.867
H 1.553 -1.927 -2.997
H 0.516 -4.563 0.267
S -1.206 -5.150 -1.269
C -0.196 -0.135 0.020
C -0.344 5.596 2.725
H -0.879 3.767 -1.302
C 1.614 -5.123 -1.555
C -0.246 1.376 -0.012
H -1.451 -3.170 0.073
C -1.560 -3.392 -0.990
H -0.927 1.531 2.009
H 0.855 -0.142 -1.737
H -2.385 3.489 1.326
SMILES: NC(=O)[C@@H]1CC[C@@H](NC(=O)[C@H]2CC[C@@H]3NCCC[C@H]3C2)OCSC1

25
C10H14S
C -2.985 -0.259 -2.458
H -0.853 -0.076 -3.043
H 0.834 0.054 -1.189
H -0.182 -1.302 1.338
H 0.420 -2.123 -0.092
C -3.680 -0.322 -1.287
C -1.230 -0.119 -0.927
C 0.524 -1.216 0.506
C -1.582 -0.142 -2.248
H 1.817 2.325 1.620
C 1.942 -1.089 1.053
H -4.743 -0.413 -1.146
H 2.184 -1.958 1.667
C 0.309 1.286 0.480
H 0.050 2.149 -0.135
S -2.634 -0.241 0.069
C 0.142 0.002 -0.340
H -3.452 -0.294 -3.430
H 2.426 1.511 0.189
H 2.649 -1.084 0.218
C 1.727 1.414 1.026
H 1.470 0.150 2.744
H -0.401 1.265 1.313
H 3.137 0.287 2.213
C 2.110 0.195 1.858
SMILES: c1csc(C2CCCCC2)c1 ((2-thienyl)cyclohexane)

23
C8H12O3
H -2.279 -1.409 1.295
C 0.215 0.369 -1.991
H 0.597 -1.371 -3.177
C 0.421 0.654 0.510
H 0.460 1.738 0.363
H -0.566 -1.823 1.295
H -1.024 1.723 2.651
H -1.487 0.077 3.137
H -1.393 -1.454 -0.223
H 0.080 0.062 -4.101
C 0.678 -0.287 -3.265
H 2.011 0.224 -0.855
H -1.737 0.901 0.515
C -0.983 0.289 1.004
O 2.461 0.135 1.752
C -1.320 -1.185 0.830
O 0.516 0.363 2.835
C -0.849 0.661 2.479
C 1.284 0.355 1.723
H 0.925 -1.112 -0.636
O -0.694 1.171 -1.973
H 1.729 -0.057 -3.438
C 0.954 -0.024 -0.732
SMILES: CC(=O)C[C@@H]1C(=O)OC[C@@H]1C